Conformers, calculated (isolated molecules, atoms numbered as in the SMILES, hydrogens last, ±0.4 kJ/mol):

C[C@@H](CO[C@H]1CCSCO1)[C@H]1CCCCN1

{"conformer": "1", "shape": "C1-C2-C3-O4 48°; C2-C3-O4-C5 177°; C3-O4-C5-C6 173°; C1-C2-C11-C12 161°; O4 on C5 axial; C2 on C11 equatorial", "energy_above_the_lowest_kj_per_mol": 0.0}
{"conformer": "2", "shape": "C1-C2-C3-O4 175°; C2-C3-O4-C5 178°; C3-O4-C5-C6 169°; C1-C2-C11-C12 150°; O4 on C5 axial; C2 on C11 equatorial", "energy_above_the_lowest_kj_per_mol": 4.3}
{"conformer": "3", "shape": "C1-C2-C3-O4 -59°; C2-C3-O4-C5 -86°; C3-O4-C5-C6 169°; C1-C2-C11-C12 53°; O4 on C5 axial; C2 on C11 equatorial", "energy_above_the_lowest_kj_per_mol": 7.3}
{"conformer": "4", "shape": "C1-C2-C3-O4 173°; C2-C3-O4-C5 123°; C3-O4-C5-C6 169°; C1-C2-C11-C12 -67°; O4 on C5 axial; C2 on C11 equatorial", "energy_above_the_lowest_kj_per_mol": 8.9}
{"conformer": "5", "shape": "C1-C2-C3-O4 -173°; C2-C3-O4-C5 100°; C3-O4-C5-C6 176°; C1-C2-C11-C12 52°; hydrogen bond N16-H···O4 2.05 Å", "energy_above_the_lowest_kj_per_mol": 13.8}

C[C@@H](COC/C=N/O)c1nc[nH]n1

{"conformer": "1", "shape": "C1-C2-C3-O4 -176°; C2-C3-O4-C5 -169°; C3-O4-C5-C6 73°; O4-C5-C6-N7 -126°; C6-N7-O8-H23 -179°", "energy_above_the_lowest_kj_per_mol": 0.0}
{"conformer": "2", "shape": "C1-C2-C3-O4 -62°; C2-C3-O4-C5 179°; C3-O4-C5-C6 178°; O4-C5-C6-N7 125°; C6-N7-O8-H23 179°", "energy_above_the_lowest_kj_per_mol": 2.9}
{"conformer": "3", "shape": "C1-C2-C3-O4 174°; C2-C3-O4-C5 89°; C3-O4-C5-C6 -71°; O4-C5-C6-N7 127°; C6-N7-O8-H23 180°", "energy_above_the_lowest_kj_per_mol": 3.1}
{"conformer": "4", "shape": "C1-C2-C3-O4 61°; C2-C3-O4-C5 175°; C3-O4-C5-C6 177°; O4-C5-C6-N7 127°; C6-N7-O8-H23 179°", "energy_above_the_lowest_kj_per_mol": 3.3}
{"conformer": "5", "shape": "C1-C2-C3-O4 173°; C2-C3-O4-C5 66°; C3-O4-C5-C6 167°; O4-C5-C6-N7 128°; C6-N7-O8-H23 179°", "energy_above_the_lowest_kj_per_mol": 3.3}